## Computed conformers of N[C@@H]1CCC[C@@H]1CS[C@@H]1CCCc2[nH]cnc21 (isolated molecules, atoms numbered as in the SMILES, hydrogens last, from a machine-learned potential, ±0.4 kJ/mol)

conformer	shape	relative energy (kJ/mol)
1	H18-N1-C2-C3 -175°; C5-C6-C7-S8 -179°; C6-C7-S8-C9 163°; C7-S8-C9-C10 72°	0.0
2	H18-N1-C2-C3 48°; C5-C6-C7-S8 74°; C6-C7-S8-C9 66°; C7-S8-C9-C10 172°	5.8
3	H18-N1-C2-C3 46°; C5-C6-C7-S8 170°; C6-C7-S8-C9 81°; C7-S8-C9-C10 -173°; hydrogen bond N1-H···N16 2.30 Å	7.6
4	H18-N1-C2-C3 65°; C5-C6-C7-S8 178°; C6-C7-S8-C9 154°; C7-S8-C9-C10 87°	9.7
5	H18-N1-C2-C3 -172°; C5-C6-C7-S8 -170°; C6-C7-S8-C9 -57°; C7-S8-C9-C10 -60°	12.7